Conformers (calculated, isolated molecules, atoms numbered as in the SMILES, hydrogens last, ±0.1 kcal/mol)

**C[Si](C)(C)[C@]12CCC[C@@H]1NC[C@H](CO)C2**

conformer: shape, ΔE (kcal/mol)
- 1: C1-Si2-C5-C6 128°; C11-C12-C13-O14 -59°; C12-C13-O14-H38 32°; Si2 on C5 axial; C6 on C5 equatorial; C8 on C9 equatorial; C13 on C12 axial; hydrogen bond O14-H···N10 2.01 Å, 0.00
- 2: C1-Si2-C5-C6 138°; C11-C12-C13-O14 61°; C12-C13-O14-H38 -175°; Si2 on C5 axial; C6 on C5 equatorial; C8 on C9 equatorial; C13 on C12 axial, 0.11
- 3: C1-Si2-C5-C6 139°; C11-C12-C13-O14 169°; C12-C13-O14-H38 -174°; Si2 on C5 axial; C6 on C5 equatorial; C8 on C9 equatorial; C13 on C12 axial, 0.90
- 4: C1-Si2-C5-C6 -59°; C11-C12-C13-O14 64°; C12-C13-O14-H38 -180°, 1.47
- 5: C1-Si2-C5-C6 57°; C11-C12-C13-O14 -61°; C12-C13-O14-H38 -177°, 1.89

**C=Cc1cncc(Cl)c1**

- 1: C1-C2-C3-C4 180°, 0.00
- 2: C1-C2-C3-C4 0°, 0.48

**CCO[C@H]1CO[C@H]([Si](C)(C)C)C1**

- 1: C1-C2-O3-C4 -178°; C2-O3-C4-C5 167°; O6-C7-Si8-C9 -58°, 0.00
- 2: C1-C2-O3-C4 -180°; C2-O3-C4-C5 79°; O6-C7-Si8-C9 59°, 0.30
- 3: C1-C2-O3-C4 -82°; C2-O3-C4-C5 166°; O6-C7-Si8-C9 -178°, 1.27

**CCO[C@H]1CO[C@@H]([Si](C)(C)C)C1**

- 1: C1-C2-O3-C4 -179°; C2-O3-C4-C5 173°; O6-C7-Si8-C9 178°, 0.00
- 2: C1-C2-O3-C4 179°; C2-O3-C4-C5 79°; O6-C7-Si8-C9 56°, 0.09
- 3: C1-C2-O3-C4 178°; C2-O3-C4-C5 78°; O6-C7-Si8-C9 61°, 0.19
- 4: C1-C2-O3-C4 -177°; C2-O3-C4-C5 -51°; O6-C7-Si8-C9 -179°, 1.19